# Conformers of C#C/C(C)=C\C(=O)O (computed, isolated molecules, atoms numbered as in the SMILES, hydrogens last, ±0.4 kJ/mol)

| conformer | shape | energy above the lowest (kJ/mol) |
| --- | --- | --- |
| 1 | C3-C5-C6-O7 1°; C5-C6-O8-H14 180° | 0.00 |
| 2 | C3-C5-C6-O7 -180°; C5-C6-O8-H14 -180° | 3.02 |
| 3 | C3-C5-C6-O7 -179°; C5-C6-O8-H14 0° | 6.78 |